## Conformers (calculated, isolated molecules, atoms numbered as in the SMILES, hydrogens last, ±0.004 eV)

### C=C[C@H]1CCC[C@H]1S

conformer,shape,relative energy (eV)
1,C1-C2-C3-C4 127°; C6-C7-S8-H20 179°,0.000
2,C1-C2-C3-C4 121°; C6-C7-S8-H20 -54°,0.023
3,C1-C2-C3-C4 132°; C6-C7-S8-H20 70°,0.029
4,C1-C2-C3-C4 -6°; C6-C7-S8-H20 53°,0.034
5,C1-C2-C3-C4 14°; C6-C7-S8-H20 63°,0.060

### COc1coc(N(C)C)n1

conformer,shape,relative energy (eV)
1,C1-O2-C3-C4 0°; O5-C6-N7-C8 168°,0.000
2,C1-O2-C3-C4 175°; O5-C6-N7-C8 167°,0.013

### C#CC[C@@H]1C=C[C@H](OC)C=C1

conformer,shape,relative energy (eV)
1,C2-C3-C4-C5 -62°; C6-C7-O8-C9 -62°,0.000
2,C2-C3-C4-C5 63°; C6-C7-O8-C9 -63°,0.010
3,C2-C3-C4-C5 -174°; C6-C7-O8-C9 160°,0.047
4,C2-C3-C4-C5 -174°; C6-C7-O8-C9 78°,0.050
5,C2-C3-C4-C5 62°; C6-C7-O8-C9 160°,0.094

### Nc1ccc(C[C@H](CC=O)C(F)(F)F)cc1

conformer,shape,relative energy (eV)
1,H17-N1-C2-C3 -26°; C4-C5-C6-C7 -77°; C5-C6-C7-C8 -55°; C6-C7-C8-C9 89°; C7-C8-C9-O10 25°,0.000
2,H17-N1-C2-C3 26°; C4-C5-C6-C7 86°; C5-C6-C7-C8 44°; C6-C7-C8-C9 68°; C7-C8-C9-O10 5°,0.009
3,H17-N1-C2-C3 27°; C4-C5-C6-C7 -66°; C5-C6-C7-C8 -63°; C6-C7-C8-C9 148°; C7-C8-C9-O10 -13°,0.011
4,H17-N1-C2-C3 156°; C4-C5-C6-C7 -111°; C5-C6-C7-C8 -156°; C6-C7-C8-C9 75°; C7-C8-C9-O10 6°,0.021
5,H17-N1-C2-C3 -157°; C4-C5-C6-C7 -73°; C5-C6-C7-C8 -66°; C6-C7-C8-C9 166°; C7-C8-C9-O10 144°,0.040